**Conformers of CCO[C@@]12CNC[C@@H]1CC[C@@H](N(C)c1cc(C(C)=O)n(C)c1)N2, computed (gas phase, atoms numbered as in the SMILES, hydrogens last, ±0.004 eV)**

conformer  shape                                                                                                                                                                                 relative energy (eV)
1          C1-C2-O3-C4 -156°; C2-O3-C4-C5 -170°; C10-C11-N12-C13 59°; C11-N12-C14-C15 45°; C15-C16-C17-C18 -1°; O3 on C4 equatorial; C5 on C4 axial; C7 on C8 equatorial; N12 on C11 equatorial  0.000
2          C1-C2-O3-C4 -178°; C2-O3-C4-C5 59°; C10-C11-N12-C13 52°; C11-N12-C14-C15 -171°; C15-C16-C17-C18 0°                                                                                    0.013
3          C1-C2-O3-C4 68°; C2-O3-C4-C5 160°; C10-C11-N12-C13 61°; C11-N12-C14-C15 47°; C15-C16-C17-C18 -1°; O3 on C4 equatorial; C5 on C4 axial; C7 on C8 equatorial; N12 on C11 equatorial     0.095
4          C1-C2-O3-C4 167°; C2-O3-C4-C5 60°; C10-C11-N12-C13 57°; C11-N12-C14-C15 141°; C15-C16-C17-C18 1°                                                                                      0.118
5          C1-C2-O3-C4 67°; C2-O3-C4-C5 159°; C10-C11-N12-C13 56°; C11-N12-C14-C15 38°; C15-C16-C17-C18 0°; O3 on C4 equatorial; C5 on C4 axial; C7 on C8 equatorial; N12 on C11 equatorial      0.137